Conformers, computed (gas phase, atoms numbered as in the SMILES, hydrogens last, machine-learned potential, ±0.4 kJ/mol):

CSC[C@@H](CN)c1ccc(C)cc1:

conformer  shape                                                                                       relative energy (kJ/mol)
1          C1-S2-C3-C4 68°; S2-C3-C4-C5 64°; C3-C4-C5-N6 -174°; C4-C5-N6-H22 176°; C3-C4-C7-C8 -62°    0.0
2          C1-S2-C3-C4 -62°; S2-C3-C4-C5 180°; C3-C4-C5-N6 -172°; C4-C5-N6-H22 179°; C3-C4-C7-C8 126°  2.0
3          C1-S2-C3-C4 -101°; S2-C3-C4-C5 63°; C3-C4-C5-N6 61°; C4-C5-N6-H22 68°; C3-C4-C7-C8 143°     2.8
4          C1-S2-C3-C4 177°; S2-C3-C4-C5 65°; C3-C4-C5-N6 -176°; C4-C5-N6-H22 177°; C3-C4-C7-C8 118°   3.0
5          C1-S2-C3-C4 70°; S2-C3-C4-C5 64°; C3-C4-C5-N6 63°; C4-C5-N6-H22 -68°; C3-C4-C7-C8 146°      4.3

C=C[C@@H](N)c1cc(Nc2ccc3ncoc3c2)no1:

conformer  shape                                                                                          relative energy (kJ/mol)
1          C1-C2-C3-N4 126°; C2-C3-N4-H24 -176°; C2-C3-C5-C6 -95°; C6-C7-N8-C9 -180°; C7-N8-C9-C10 -180°  0.0
2          C1-C2-C3-N4 4°; C2-C3-N4-H24 68°; C2-C3-C5-C6 -21°; C6-C7-N8-C9 179°; C7-N8-C9-C10 -179°       0.2
3          C1-C2-C3-N4 -7°; C2-C3-N4-H24 -176°; C2-C3-C5-C6 -101°; C6-C7-N8-C9 -180°; C7-N8-C9-C10 -179°  1.9
4          C1-C2-C3-N4 -128°; C2-C3-N4-H24 66°; C2-C3-C5-C6 106°; C6-C7-N8-C9 177°; C7-N8-C9-C10 -177°    1.9
5          C1-C2-C3-N4 115°; C2-C3-N4-H24 -60°; C2-C3-C5-C6 -137°; C6-C7-N8-C9 -179°; C7-N8-C9-C10 178°   2.4

CCO[C@@]1(C)CC[C@@H]2[C@@H]1CC[C@]2(Cl)NS(=O)(=O)c1cccnc1:

conformer  shape                                                                                                 relative energy (kJ/mol)
1          C1-C2-O3-C4 111°; C2-O3-C4-C5 -61°; C11-C12-N14-S15 43°; C12-N14-S15-O16 -60°; N14-S15-C18-C19 80°    0.0
2          C1-C2-O3-C4 110°; C2-O3-C4-C5 -61°; C11-C12-N14-S15 44°; C12-N14-S15-O16 170°; N14-S15-C18-C19 -100°  0.2
3          C1-C2-O3-C4 113°; C2-O3-C4-C5 -61°; C11-C12-N14-S15 43°; C12-N14-S15-O16 160°; N14-S15-C18-C19 122°   2.6
4          C1-C2-O3-C4 68°; C2-O3-C4-C5 41°; C11-C12-N14-S15 41°; C12-N14-S15-O16 -59°; N14-S15-C18-C19 -104°    3.2
5          C1-C2-O3-C4 71°; C2-O3-C4-C5 154°; C11-C12-N14-S15 35°; C12-N14-S15-O16 -60°; N14-S15-C18-C19 72°     4.1

CCO[C@@]1(C)CC[C@@H]2[C@H]1CC[C@]2(Cl)NS(=O)(=O)c1cccnc1:

conformer  shape                                                                                                  relative energy (kJ/mol)
1          C1-C2-O3-C4 172°; C2-O3-C4-C5 63°; C11-C12-N14-S15 -171°; C12-N14-S15-O16 178°; N14-S15-C18-C19 -78°   0.0
2          C1-C2-O3-C4 -168°; C2-O3-C4-C5 -55°; C11-C12-N14-S15 42°; C12-N14-S15-O16 -54°; N14-S15-C18-C19 -104°  0.2
3          C1-C2-O3-C4 -168°; C2-O3-C4-C5 -54°; C11-C12-N14-S15 178°; C12-N14-S15-O16 164°; N14-S15-C18-C19 101°  0.5
4          C1-C2-O3-C4 -174°; C2-O3-C4-C5 -63°; C11-C12-N14-S15 39°; C12-N14-S15-O16 173°; N14-S15-C18-C19 76°    3.8
5          C1-C2-O3-C4 121°; C2-O3-C4-C5 -66°; C11-C12-N14-S15 -170°; C12-N14-S15-O16 178°; N14-S15-C18-C19 102°  9.1

COP(=O)(OC)O[C@@H]1C[C@@H](SC)CO1:

conformer  shape                                                                                         relative energy (kJ/mol)
1          C1-O2-P3-O4 51°; O2-P3-O5-C6 172°; O2-P3-O7-C8 66°; P3-O7-C8-C9 -151°; C9-C10-S11-C12 -72°    0.0
2          C1-O2-P3-O4 -48°; O2-P3-O5-C6 77°; O2-P3-O7-C8 -155°; P3-O7-C8-C9 -100°; C9-C10-S11-C12 -71°  0.6
3          C1-O2-P3-O4 38°; O2-P3-O5-C6 -55°; O2-P3-O7-C8 -65°; P3-O7-C8-C9 -77°; C9-C10-S11-C12 -71°    2.8
4          C1-O2-P3-O4 38°; O2-P3-O5-C6 -53°; O2-P3-O7-C8 -70°; P3-O7-C8-C9 -86°; C9-C10-S11-C12 -177°   5.2
5          C1-O2-P3-O4 -55°; O2-P3-O5-C6 -51°; O2-P3-O7-C8 -153°; P3-O7-C8-C9 -96°; C9-C10-S11-C12 52°   5.6

CP(C)NC(=O)NCl:

conformer  shape                                                  relative energy (kJ/mol)
1          C1-P2-N4-C5 50°; P2-N4-C5-O6 1°; N4-C5-N7-Cl8 -30°     0.0
2          C1-P2-N4-C5 119°; P2-N4-C5-O6 177°; N4-C5-N7-Cl8 162°  10.4
3          C1-P2-N4-C5 -49°; P2-N4-C5-O6 -1°; N4-C5-N7-Cl8 168°   12.6
4          C1-P2-N4-C5 132°; P2-N4-C5-O6 153°; N4-C5-N7-Cl8 -49°  17.8